**Tautomers, computed (isolated molecules, 298.15 K, ±0.3 to 0.7 kcal/mol)**

tautomer A: tautomer B | ΔH (A to B) (kcal/mol) | ΔG (A to B) (kcal/mol)
- O=C(F)C=C1C=CNC=C1: O=C(F)Cc1ccncc1 | -8.0 | -8.6
- OC(F)=Cc1ccncc1: O=C(F)Cc1ccncc1 | -18.9 | -19.1
- CC(=O)NCN=C(O)C(=N)C(O)O: CC(=O)NCNC(=O)C(N)C(=O)O | -36.3 | -35.2
- C=C(O)NCNC(O)=C(N)C(=O)O: CC(=O)NCNC(=O)C(N)C(=O)O | -38.1 | -39.6
- CC(=O)NCN=C(O)C(N)=C(O)O: CC(=O)NCNC(=O)C(N)C(=O)O | -25.2 | -26.4
- CC(O)=NCN=C(O)C(=N)C(O)O: CC(=O)NCNC(=O)C(N)C(=O)O | -48.6 | -48.8
- OC(CCl)=NCCl: O=C(CCl)NCCl | -15.8 | -16.3
- OC(=CCl)NCCl: O=C(CCl)NCCl | -20.7 | -21.2
- C#CCC(=C(O)O)c1ccc([N+](=O)[O-])cc1: C#CCC(C(=O)O)c1ccc([N+](=O)[O-])cc1 | -21.5 | -21.5
- O=P(O)(O)OC(O)=CC1CC1: O=C(CC1CC1)OP(=O)(O)O | -22.1 | -21.9
- CC(C=C(O)O)CC(C)(C)C: CC(CC(=O)O)CC(C)(C)C | -25.4 | -24.9